# Calculated conformers of COC(=O)[C@@H]1O[C@@H]1SC (isolated molecules, atoms numbered as in the SMILES, hydrogens last, ±0.4 kJ/mol)

conformer: shape | energy above the lowest (kJ/mol)
1: C1-O2-C3-O4 -3°; O2-C3-C5-O6 -11°; O6-C7-S8-C9 75° | 0.00
2: C1-O2-C3-O4 1°; O2-C3-C5-O6 176°; O6-C7-S8-C9 78° | 1.81
3: C1-O2-C3-O4 -4°; O2-C3-C5-O6 -19°; O6-C7-S8-C9 -157° | 2.33
4: C1-O2-C3-O4 1°; O2-C3-C5-O6 165°; O6-C7-S8-C9 -165° | 6.72
5: C1-O2-C3-O4 173°; O2-C3-C5-O6 -39°; O6-C7-S8-C9 81° | 29.25